## Calculated conformers (isolated molecules, atoms numbered as in the SMILES, hydrogens last, ±0.004 eV)

### COC[P@H]F

conformer,shape,ΔE (eV)
1,C1-O2-C3-P4 178°; O2-C3-P4-F5 -84°,0.000
2,C1-O2-C3-P4 -176°; O2-C3-P4-F5 59°,0.003
3,C1-O2-C3-P4 69°; O2-C3-P4-F5 -94°,0.012
4,C1-O2-C3-P4 -76°; O2-C3-P4-F5 -84°,0.017
5,C1-O2-C3-P4 -83°; O2-C3-P4-F5 63°,0.025

### C#CCC(O)(O)CC(F)(F)F

conformer,shape,ΔE (eV)
1,C2-C3-C4-O5 68°; C3-C4-O5-H15 -177°; C3-C4-O6-H16 54°; C3-C4-C7-C8 174°; C4-C7-C8-F9 -75°,0.000
2,C2-C3-C4-O5 -72°; C3-C4-O5-H15 175°; C3-C4-O6-H16 -48°; C3-C4-C7-C8 71°; C4-C7-C8-F9 -172°,0.009
3,C2-C3-C4-O5 59°; C3-C4-O5-H15 60°; C3-C4-O6-H16 177°; C3-C4-C7-C8 175°; C4-C7-C8-F9 47°,0.019
4,C2-C3-C4-O5 179°; C3-C4-O5-H15 -178°; C3-C4-O6-H16 -52°; C3-C4-C7-C8 75°; C4-C7-C8-F9 -171°,0.036
5,C2-C3-C4-O5 176°; C3-C4-O5-H15 -179°; C3-C4-O6-H16 159°; C3-C4-C7-C8 -180°; C4-C7-C8-F9 -178°,0.082

### COC(=O)CC(=O)c1cccc(O)c1

conformer,shape,ΔE (eV)
1,C1-O2-C3-O4 1°; O2-C3-C5-C6 46°; C3-C5-C6-O7 -119°; C5-C6-C8-C9 6°; C11-C12-O13-H23 179°,0.000
2,C1-O2-C3-O4 4°; O2-C3-C5-C6 83°; C3-C5-C6-O7 0°; C5-C6-C8-C9 -1°; C11-C12-O13-H23 179°,0.014
3,C1-O2-C3-O4 1°; O2-C3-C5-C6 53°; C3-C5-C6-O7 -121°; C5-C6-C8-C9 -173°; C11-C12-O13-H23 177°,0.016
4,C1-O2-C3-O4 0°; O2-C3-C5-C6 142°; C3-C5-C6-O7 117°; C5-C6-C8-C9 -9°; C11-C12-O13-H23 179°,0.028
5,C1-O2-C3-O4 -4°; O2-C3-C5-C6 -82°; C3-C5-C6-O7 -1°; C5-C6-C8-C9 -178°; C11-C12-O13-H23 -1°,0.047

### OCC(=S)CC1CCC1

conformer,shape,ΔE (eV)
1,H10-O1-C2-C3 8°; O1-C2-C3-S4 -7°; C2-C3-C5-C6 -88°; C3-C5-C6-C7 -174°,0.000
2,H10-O1-C2-C3 10°; O1-C2-C3-S4 -8°; C2-C3-C5-C6 -96°; C3-C5-C6-C7 39°,0.043
3,H10-O1-C2-C3 76°; O1-C2-C3-S4 -150°; C2-C3-C5-C6 64°; C3-C5-C6-C7 169°,0.154
4,H10-O1-C2-C3 73°; O1-C2-C3-S4 -136°; C2-C3-C5-C6 87°; C3-C5-C6-C7 -175°,0.173

### COC(=O)[C@H]1C[C@H](C(C)=O)O[C@](COc2cncnc2)(C(C)=O)C1

conformer,shape,ΔE (eV)
1,C1-O2-C3-O4 -3°; O2-C3-C5-C6 -172°; C6-C7-C8-C9 -160°; O11-C12-C13-O14 60°; C12-C13-O14-C15 -99°; C3 on C5 axial; C8 on C7 equatorial; C13 on C12 axial; C21 on C12 equatorial,0.000
2,C1-O2-C3-O4 0°; O2-C3-C5-C6 171°; C6-C7-C8-C9 56°; O11-C12-C13-O14 -175°; C12-C13-O14-C15 179°; C3 on C5 equatorial; C8 on C7 axial; C13 on C12 equatorial; C21 on C12 axial,0.013
3,C1-O2-C3-O4 -1°; O2-C3-C5-C6 31°; C6-C7-C8-C9 85°; O11-C12-C13-O14 -59°; C12-C13-O14-C15 -179°; C3 on C5 axial; C8 on C7 equatorial; C13 on C12 axial; C21 on C12 equatorial,0.035
4,C1-O2-C3-O4 1°; O2-C3-C5-C6 80°; C6-C7-C8-C9 -156°; O11-C12-C13-O14 -61°; C12-C13-O14-C15 179°,0.041
5,C1-O2-C3-O4 -1°; O2-C3-C5-C6 163°; C6-C7-C8-C9 -165°; O11-C12-C13-O14 67°; C12-C13-O14-C15 -94°,0.083

### COC(=O)[C@H]1C[C@@H](C(C)=O)O[C@](COc2cncnc2)(C(C)=O)C1

conformer,shape,ΔE (eV)
1,C1-O2-C3-O4 1°; O2-C3-C5-C6 76°; C6-C7-C8-C9 128°; O11-C12-C13-O14 -67°; C12-C13-O14-C15 180°; C3 on C5 equatorial; C8 on C7 equatorial; C13 on C12 equatorial; C21 on C12 axial,0.000
2,C1-O2-C3-O4 0°; O2-C3-C5-C6 -112°; C6-C7-C8-C9 149°; O11-C12-C13-O14 65°; C12-C13-O14-C15 -95°; C3 on C5 equatorial; C8 on C7 equatorial; C13 on C12 equatorial; C21 on C12 axial,0.085
3,C1-O2-C3-O4 0°; O2-C3-C5-C6 68°; C6-C7-C8-C9 -58°; O11-C12-C13-O14 -172°; C12-C13-O14-C15 -180°; C3 on C5 equatorial; C8 on C7 equatorial; C13 on C12 equatorial; C21 on C12 axial,0.087
4,C1-O2-C3-O4 1°; O2-C3-C5-C6 -49°; C6-C7-C8-C9 101°; O11-C12-C13-O14 65°; C12-C13-O14-C15 -177°; C3 on C5 equatorial; C8 on C7 equatorial; C13 on C12 equatorial; C21 on C12 axial,0.094
5,C1-O2-C3-O4 0°; O2-C3-C5-C6 65°; C6-C7-C8-C9 -79°; O11-C12-C13-O14 -74°; C12-C13-O14-C15 102°; C3 on C5 equatorial; C8 on C7 equatorial; C13 on C12 equatorial; C21 on C12 axial,0.107